Calculated positions (nm), relaxed molecules. Atoms in the order of the SMILES, hydrogens last

COC(=O)NC(=O)NOC(C)=O:

atom x y z
C1 0.2878 -0.2718 -0.1244
O2 0.1670 -0.2663 -0.0472
C3 0.1298 -0.1428 -0.0128
O4 0.1906 -0.0421 -0.0411
N5 0.0133 -0.1488 0.0594
C6 -0.0660 -0.0419 0.1027
O7 -0.1782 -0.0606 0.1419
N8 -0.0004 0.0795 0.1047
O9 -0.0875 0.1876 0.1154
C10 -0.1631 0.2067 0.0019
C11 -0.2645 0.3135 0.0267
O12 -0.1468 0.1437 -0.0983
H13 0.3708 -0.2318 -0.0670
H14 0.3030 -0.3768 -0.1461
H15 0.2763 -0.2147 -0.2162
H16 -0.0317 -0.2384 0.0674
H17 0.0703 0.0918 0.0329
H18 -0.3501 0.2673 0.0757
H19 -0.2958 0.3559 -0.0680
H20 -0.2249 0.3901 0.0926

Double bonds: C3=O4, C6=O7, C10=O12

O=C(O)C[C@H](O)C(=O)CC1CC1:

atom x y z
O1 -0.2194 -0.0841 -0.0139
C2 -0.2175 -0.1324 0.0970
O3 -0.2766 -0.2488 0.1259
C4 -0.1515 -0.0696 0.2163
C5 -0.0713 0.0530 0.1750
O6 -0.1522 0.1550 0.1209
C7 0.0450 0.0115 0.0840
O8 0.1059 -0.0902 0.1089
C9 0.0809 0.1033 -0.0300
C10 0.1969 0.0534 -0.1109
C11 0.1705 -0.0427 -0.2227
C12 0.2105 0.0992 -0.2533
H13 -0.3169 -0.2807 0.0441
H14 -0.0874 -0.1437 0.2635
H15 -0.2292 -0.0416 0.2875
H16 -0.0252 0.0957 0.2644
H17 -0.1971 0.1164 0.0450
H18 0.0989 0.2028 0.0117
H19 -0.0075 0.1144 -0.0933
H20 0.2885 0.0380 -0.0557
H21 0.0677 -0.0708 -0.2404
H22 0.2427 -0.1208 -0.2406
H23 0.3097 0.1166 -0.2920
H24 0.1346 0.1656 -0.2918

Double bonds: O1=C2, C7=O8